# Vibrations, calculated (gas phase, harmonic)

## C=CCC(=S)CC#CC, C8H10S

Frequencies (harmonic, cm-1): 13, 18, 50, 79, 92, 182, 234, 259, 321, 343, 368, 428, 451, 541, 655, 756, 780, 907, 938, 946, 957, 1021, 1057, 1058, 1080, 1160, 1172, 1194, 1259, 1274, 1309, 1322, 1374, 1421, 1452, 1461, 1479, 1492, 1494, 1687, 2318, 3030, 3049, 3052, 3114, 3117, 3122, 3126, 3144, 3158, 3239
Zero-point energy: 96.6 kcal/mol
Entropy at 298.15 K (vibrations below 60 cm^-1 counted as 60): 441.6 J/(mol K)
Rotational constants (GHz): 1.578, 0.864, 0.618

## C=CCC(=S)CC(=O)O, C6H8O2S

Frequencies (harmonic, cm-1): 29, 36, 62, 92, 157, 235, 296, 346, 392, 459, 513, 541, 620, 655, 706, 787, 889, 917, 942, 945, 964, 1025, 1086, 1150, 1164, 1196, 1264, 1278, 1308, 1321, 1360, 1404, 1453, 1456, 1488, 1686, 1816, 3046, 3060, 3121, 3129, 3143, 3160, 3238, 3768
Zero-point energy: 82.5 kcal/mol
Entropy at 298.15 K (vibrations below 60 cm^-1 counted as 60): 419.3 J/(mol K)
Rotational constants (GHz): 1.467, 1.056, 0.719

## C=CCC(=S)C[C@H]1CO1, C7H10OS

Frequencies (harmonic, cm-1): 25, 48, 82, 109, 154, 245, 295, 317, 379, 442, 453, 580, 690, 768, 792, 872, 910, 945, 947, 948, 964, 1024, 1081, 1086, 1104, 1161, 1170, 1189, 1210, 1274, 1281, 1295, 1312, 1322, 1364, 1440, 1453, 1470, 1482, 1532, 1686, 3049, 3053, 3115, 3116, 3118, 3140, 3141, 3158, 3212, 3236
Zero-point energy: 97.6 kcal/mol
Entropy at 298.15 K (vibrations below 60 cm^-1 counted as 60): 415.6 J/(mol K)
Rotational constants (GHz): 1.476, 1.111, 0.706

## C=CCC(=S)COC(F)(F)F, C6H7F3OS

Frequencies (harmonic, cm-1): 26, 36, 58, 90, 107, 156, 220, 230, 319, 356, 439, 449, 463, 521, 623, 628, 637, 690, 791, 891, 927, 938, 953, 1005, 1020, 1074, 1094, 1196, 1199, 1224, 1260, 1284, 1291, 1310, 1323, 1338, 1426, 1453, 1480, 1494, 1687, 3052, 3064, 3125, 3141, 3146, 3159, 3242
Zero-point energy: 79.5 kcal/mol
Entropy at 298.15 K (vibrations below 60 cm^-1 counted as 60): 451.2 J/(mol K)
Rotational constants (GHz): 1.346, 0.599, 0.464